Calculated bond dissociation enthalpies of CN(C)C1CC1N (gas phase, 298.15 K, machine-learned potential, ±1.8 kJ/mol)

bond,radicals formed,bond dissociation enthalpy (kJ/mol)
C-N,methyl radical ([CH3]) + C[N]C1CC1N,317.7
C-N,C[N]C + NC1[CH]C1,378.3
C-H,[CH2]N(C)C1CC1N + hydrogen atom ([H]),388.6
N-H,CN(C)C1CC1[NH] + hydrogen atom ([H]),398.8
C-N,CN(C)C1[CH]C1 + amino radical ([NH2]),402.4
C-H,CN(C)[C]1CC1N + hydrogen atom ([H]),414.5
C-H,CN(C)C1C[C]1N + hydrogen atom ([H]),418.6
C-H,CN(C)C1[CH]C1N + hydrogen atom ([H]),456.6